# Electron affinities of radicals (computed, isolated molecules, 298.15 K, machine-learned potential, ±1.9 kJ/mol)

radical                        anion                           electron affinity (kJ/mol)
NC1=N[N]CC1                    NC1=N[N-]CC1                    60.6
[NH]C1=NNCC1                   [NH-]C1=NNCC1                   117.0
CC(=O)[C]1CCC=C1[Si](C)(C)C    CC(=O)[C-]1CCC=C1[Si](C)(C)C    158.0
[CH2]C(=O)C1CCC=C1[Si](C)(C)C  [CH2-]C(=O)C1CCC=C1[Si](C)(C)C  198.3
CSC1=CC(F)=N[N]1               CSc1cc(F)n[n-]1                 278.0